Distorted molecules: calculated positions (bohr) and forces (hartree/bohr, ±0.00018); atoms in the order of the SMILES, hydrogens last

**CC[C@@](O)(OC)c1ccccc1**

Energy above the relaxed shape: 0.0152 hartree

26
positions, forces
C -4.036 0.992 2.977 -0.0093 -0.0215 -0.0170
C -2.042 2.764 2.010 0.0158 -0.0003 0.0007
C -0.764 1.927 -0.478 -0.0346 0.0177 0.0085
O -2.669 1.811 -2.414 0.0169 -0.0109 0.0033
O 0.980 3.848 -0.961 0.0120 -0.0061 -0.0121
C 2.399 3.416 -3.237 -0.0246 0.0235 -0.0133
C 0.394 -0.618 -0.214 0.0032 -0.0268 -0.0031
C -0.676 -2.758 -1.349 0.0139 -0.0115 -0.0014
C 0.463 -5.158 -1.108 -0.0091 0.0386 0.0051
C 2.617 -5.315 0.359 -0.0179 -0.0736 -0.0285
C 3.615 -3.321 1.464 0.0586 0.0474 0.0576
C 2.552 -0.963 1.273 -0.0208 0.0170 -0.0173
H -3.324 -0.892 3.386 0.0073 -0.0004 0.0007
H -5.524 0.633 1.557 0.0046 0.0076 0.0058
H -4.893 1.628 4.686 -0.0070 0.0096 0.0109
H -2.825 4.651 1.727 0.0014 0.0006 -0.0022
H -0.481 2.948 3.363 -0.0054 0.0013 0.0007
H -3.422 3.443 -2.498 -0.0028 0.0083 0.0014
H 3.545 5.092 -3.521 0.0056 -0.0010 0.0054
H 3.540 1.734 -3.134 0.0018 -0.0061 -0.0013
H 1.059 3.433 -4.879 0.0128 -0.0104 0.0130
H -2.296 -2.562 -2.525 -0.0101 0.0028 -0.0047
H -0.344 -6.744 -2.036 -0.0039 -0.0110 -0.0045
H 3.486 -7.155 0.592 0.0012 0.0011 0.0000
H 5.349 -3.496 2.682 -0.0198 -0.0007 -0.0159
H 3.319 0.707 2.099 0.0100 0.0047 0.0084

**N#C[C@@](N)(CCO)C[N+](=O)[O-]**

Energy above the relaxed shape: 0.1100 hartree

20
positions, forces
N -3.358 -1.677 3.401 0.1323 0.0690 -0.1851
C -1.907 -0.910 1.355 -0.2759 -0.1381 0.3605
C -0.467 -0.177 -0.378 0.1235 0.0559 -0.1510
N -1.124 2.287 -1.387 0.0017 0.0148 -0.0110
C 2.268 -0.113 0.631 0.0139 0.0020 -0.0014
C 2.612 1.182 3.159 -0.0012 -0.0002 0.0009
O 1.881 3.759 2.917 0.0003 0.0004 0.0001
C -0.481 -2.113 -2.511 0.0077 -0.0044 -0.0128
N -2.934 -2.300 -3.913 -0.0017 0.0014 0.0009
O -4.799 -1.270 -3.032 0.0003 0.0001 -0.0006
O -2.878 -3.531 -5.856 0.0009 -0.0005 0.0000
H -2.996 2.368 -1.763 -0.0006 -0.0005 0.0012
H -0.681 3.635 -0.105 -0.0001 -0.0003 0.0010
H 3.401 0.844 -0.800 0.0000 0.0004 -0.0005
H 2.966 -2.044 0.823 -0.0009 0.0001 -0.0001
H 1.475 0.237 4.600 -0.0003 0.0001 -0.0003
H 4.598 1.044 3.702 0.0002 -0.0003 -0.0007
H 1.866 4.514 4.564 -0.0002 -0.0003 -0.0005
H 0.913 -1.592 -3.924 0.0002 -0.0003 -0.0009
H -0.110 -4.019 -1.830 -0.0001 0.0009 0.0004

**O=C[C@@H](C[C@H]1CO1)c1ccc(C(F)(F)F)cc1**

Energy above the relaxed shape: 0.2051 hartree

28
positions, forces
O -5.713 -0.799 2.518 0.0438 -0.0188 -0.0053
C -3.452 -1.341 2.903 -0.0579 0.0415 0.0389
C -1.577 -1.889 0.951 0.0918 -0.0207 0.0643
C -2.694 -2.538 -1.419 0.2031 -0.1468 0.0351
C -3.870 -4.880 -1.171 -0.0710 -0.1082 -0.0446
C -3.908 -6.928 -3.342 0.0644 0.0620 0.0151
O -2.423 -7.185 -1.077 -0.0180 0.0073 0.0186
C 0.403 0.167 0.939 -0.0901 0.1347 -0.0467
C 2.848 0.312 1.187 0.0635 -0.1864 0.0354
C 4.623 2.059 0.986 0.0019 0.1307 -0.0032
C 3.746 4.660 0.602 0.0090 -0.0956 -0.0094
C 5.575 6.663 0.014 -0.0056 0.0077 0.0635
F 6.412 6.632 -2.317 0.0063 0.0108 0.0060
F 7.637 6.313 1.759 -0.0320 0.0208 -0.0437
F 4.352 8.915 0.578 0.0358 -0.0173 -0.0154
C 1.145 4.830 0.182 0.0317 0.1107 -0.0232
C -0.469 2.991 0.193 -0.0145 -0.1462 0.0371
H -2.831 -1.016 4.897 0.0063 -0.0101 -0.0116
H -0.237 -3.514 1.684 -0.0324 0.0173 -0.0106
H -1.240 -2.660 -2.766 0.0173 0.0026 -0.0239
H -3.856 -1.462 -1.818 -0.2000 0.1974 -0.0786
H -5.779 -4.776 -0.221 0.0275 -0.0125 0.0009
H -2.463 -6.607 -4.910 -0.0350 -0.0050 0.0134
H -5.518 -8.059 -3.546 -0.0165 -0.0182 -0.0035
H 3.751 -1.946 1.602 -0.0196 0.0627 -0.0082
H 6.546 1.892 1.437 0.0211 -0.0153 0.0002
H 0.500 6.775 -0.392 0.0014 -0.0215 0.0091
H -2.413 3.054 -0.056 -0.0325 0.0164 -0.0095

**OB(O)C=C=CC[C@@H]1CO1**

Energy above the relaxed shape: 0.0438 hartree

19
positions, forces
O 5.108 -2.184 -5.224 -0.0061 0.0246 0.0174
B 3.257 -1.421 -3.550 0.0108 -0.0033 -0.0030
O 1.272 -2.920 -3.072 0.0183 -0.0275 -0.0341
C 3.544 1.118 -2.125 0.0756 0.0125 -0.0227
C 1.680 2.340 -1.213 -0.0737 0.0243 0.0444
C -0.447 3.162 -0.062 0.0319 0.0265 -0.0562
C -1.193 2.301 2.527 -0.0748 0.0458 -0.0387
C -3.224 0.345 2.002 -0.0120 0.0524 0.0736
C -3.313 -2.054 3.482 0.0675 0.0222 0.0285
O -2.417 -1.737 0.978 0.0186 -0.0789 -0.0593
H 4.876 -3.874 -5.716 -0.0047 -0.0197 -0.0081
H 0.135 -2.464 -1.823 -0.0247 0.0148 0.0294
H 5.487 2.117 -2.078 -0.0304 -0.0186 -0.0004
H -1.611 4.620 -1.275 0.0182 -0.0322 0.0323
H -2.048 3.984 3.522 0.0133 -0.0223 -0.0006
H 0.204 1.378 3.439 0.0514 -0.0201 0.0333
H -5.005 1.071 1.492 -0.0212 0.0086 -0.0158
H -4.980 -3.069 3.812 -0.0199 -0.0136 -0.0021
H -1.594 -2.390 4.796 -0.0381 0.0045 -0.0180

**C#CCCOCc1ccccc1**

Energy above the relaxed shape: 0.3787 hartree

24
positions, forces
C -7.560 -2.031 3.546 -0.5638 0.1253 -0.0303
C -5.637 -2.447 3.874 0.5069 -0.1174 0.0310
C -2.771 -3.277 3.213 -0.1272 -0.1106 0.2124
C -2.216 -2.381 0.947 0.1092 -0.0576 -0.1466
O 0.495 -3.348 0.659 0.0047 0.0184 -0.0084
C 1.924 -2.669 -1.571 -0.1033 0.0847 -0.0186
C 2.214 0.509 -1.697 0.0337 -0.1234 0.0734
C 3.293 1.381 0.708 -0.0592 -0.2417 -0.0655
C 3.599 3.579 0.807 0.0603 0.3737 -0.0580
C 3.382 5.432 -1.557 -0.0362 -0.0401 0.0317
C 2.175 4.328 -3.510 0.0112 0.1219 -0.0877
C 1.806 1.894 -3.728 -0.0570 -0.1238 -0.0320
H -10.014 -1.493 3.986 0.0983 -0.0213 -0.0250
H -1.731 -2.567 5.102 -0.0086 -0.0199 -0.0562
H -3.171 -5.856 3.360 0.0248 0.0817 -0.0045
H -2.391 -0.556 0.858 0.0055 0.1135 -0.0023
H -2.960 -2.990 -0.882 -0.0215 -0.0141 0.0129
H 0.649 -3.044 -3.340 0.0317 -0.0070 0.0248
H 3.660 -3.530 -1.392 0.0349 -0.0215 -0.0039
H 3.776 0.109 2.116 -0.0002 -0.0267 0.0250
H 4.315 5.162 1.779 0.0161 -0.0151 0.0612
H 3.543 7.509 -1.475 0.0060 -0.0174 0.0075
H 1.716 5.314 -5.406 0.0088 0.0006 0.0369
H 0.779 0.715 -5.309 0.0249 0.0377 0.0222

**OCC[C@@H]1O[C@H]1[SiH3]**

Energy above the relaxed shape: 0.0065 hartree

17
positions, forces
O 0.686 1.040 -4.979 -0.0103 -0.0127 -0.0195
C 1.468 2.528 -2.997 0.0051 -0.0275 0.0464
C 2.815 0.900 -0.900 -0.0159 -0.0067 -0.0211
C 1.109 -0.975 0.435 -0.0043 0.0176 0.0055
O -0.966 -2.033 -0.900 0.0053 -0.0130 -0.0196
C -1.547 -0.379 1.135 0.0079 0.0021 0.0109
Si -3.148 -1.978 3.803 -0.0078 0.0011 0.0134
H -0.285 -0.353 -4.311 0.0012 0.0040 0.0005
H 2.831 3.793 -3.687 0.0150 0.0209 -0.0106
H -0.070 3.566 -2.085 -0.0010 0.0028 -0.0037
H 3.672 2.077 0.494 0.0038 0.0124 0.0125
H 4.372 -0.167 -1.735 -0.0019 0.0009 -0.0051
H 2.110 -2.265 1.651 0.0002 -0.0078 0.0015
H -2.246 1.430 0.547 -0.0028 0.0088 -0.0038
H -5.805 -2.582 3.127 0.0043 -0.0003 -0.0007
H -1.749 -4.323 4.427 -0.0011 0.0029 -0.0006
H -3.268 -0.231 6.037 0.0024 -0.0056 -0.0060

**CCCOC(=O)/C=C/SC**

Energy above the relaxed shape: 0.0856 hartree

22
positions, forces
C 1.819 -5.043 -3.105 -0.1306 -0.0008 -0.0201
C 2.261 -4.935 -0.312 0.0849 -0.0089 -0.0503
C 3.637 -2.541 0.354 0.0080 0.0033 0.0075
O 2.122 -0.359 0.017 -0.0364 0.0155 0.0024
C 0.269 0.061 1.824 0.0276 -0.0083 0.0346
O 0.165 -1.162 3.822 -0.0043 0.0179 -0.0441
C -1.197 2.389 1.276 0.0161 -0.0083 -0.0341
C -2.954 3.210 2.894 0.0084 -0.0129 -0.0035
S -4.809 5.790 2.506 -0.0051 0.0130 0.0008
C -3.749 6.880 -0.543 -0.2609 -0.0112 0.0118
H 0.605 -6.931 -3.644 0.0338 0.0453 0.0110
H 0.306 -3.312 -3.723 0.0420 -0.0457 0.0158
H 3.334 -4.863 -4.322 0.0364 0.0007 -0.0189
H 3.583 -6.548 0.045 -0.0116 0.0115 0.0094
H 0.645 -5.113 0.666 -0.0556 -0.0081 0.0376
H 4.083 -2.569 2.319 0.0117 -0.0030 0.0150
H 5.356 -2.202 -0.794 -0.0120 -0.0045 0.0060
H -0.781 3.299 -0.594 -0.0044 -0.0098 0.0245
H -3.256 2.077 4.558 -0.0026 0.0015 0.0065
H -5.151 8.646 -0.919 0.0355 -0.0386 0.0092
H -2.150 7.425 -0.559 0.2146 0.0669 -0.0040
H -4.334 5.536 -1.897 0.0044 -0.0154 -0.0171

**CO[C@@](O)(COc1ccccc1)SC**

Energy above the relaxed shape: 0.0168 hartree

28
positions, forces
C -4.247 -3.999 3.925 -0.0025 0.0326 -0.0119
O -2.885 -2.624 1.907 -0.0209 -0.0255 0.0116
C -2.801 -0.027 2.201 0.0126 -0.0115 0.0278
O -1.855 0.621 4.593 0.0192 0.0005 0.0033
C -1.044 0.907 0.237 0.0090 -0.0292 -0.0513
O 1.438 -0.017 0.798 -0.0025 0.0086 -0.0027
C 3.366 0.702 -0.794 0.0094 -0.0297 0.0077
C 5.771 -0.364 -0.199 -0.0471 0.0288 -0.0063
C 7.764 0.265 -1.675 0.0394 -0.0014 -0.0095
C 7.541 1.792 -3.800 -0.0345 0.0050 -0.0162
C 5.066 2.644 -4.492 0.0555 -0.0132 0.0145
C 3.030 2.063 -3.001 -0.0169 0.0096 0.0086
S -5.755 1.585 2.127 -0.0178 0.0001 -0.0041
C -7.157 -0.074 -0.516 -0.0111 0.0166 -0.0071
H -3.234 -3.725 5.685 -0.0003 -0.0027 0.0015
H -6.190 -3.226 4.130 0.0127 -0.0037 -0.0016
H -4.358 -5.950 3.391 0.0047 -0.0062 -0.0055
H -0.025 0.305 4.472 -0.0163 0.0035 0.0031
H -1.063 2.898 0.155 0.0007 0.0247 0.0018
H -1.686 0.129 -1.681 0.0095 0.0105 0.0248
H 5.907 -1.437 1.464 0.0041 -0.0143 0.0168
H 9.637 -0.456 -1.175 -0.0067 0.0019 -0.0020
H 9.129 2.173 -5.042 -0.0021 0.0011 0.0057
H 4.910 3.815 -6.100 -0.0064 0.0085 -0.0151
H 1.215 2.850 -3.491 -0.0023 -0.0023 0.0002
H -6.089 0.369 -2.230 -0.0053 -0.0020 0.0018
H -7.176 -2.100 -0.233 -0.0018 -0.0012 0.0027
H -9.119 0.697 -0.709 0.0178 -0.0091 0.0012